Bond dissociation enthalpies (calculated, isolated molecules, 298.15 K, some bonds left out, ±0.5 kcal/mol)

**C=CC=C(CC)C(=O)S(C)=O**

{"bond": "C-C", "radicals_formed": "[CH]=C + [CH]=C(CC)C(=O)S(C)=O", "bond_dissociation_enthalpy_kcal_per_mol": 115.7}
{"bond": "C-C", "radicals_formed": "C=CC=[C]C(=O)S(C)=O + [CH2]C", "bond_dissociation_enthalpy_kcal_per_mol": 98.4}
{"bond": "C-C", "radicals_formed": "[CH2]C(=CC=C)C(=O)S(C)=O + [CH3]", "bond_dissociation_enthalpy_kcal_per_mol": 75.3}
{"bond": "C-S", "radicals_formed": "C=CC=C([C]=O)CC + C[S]=O", "bond_dissociation_enthalpy_kcal_per_mol": 43.6}
{"bond": "C-S", "radicals_formed": "C=CC=C(CC)C(=O)[S]=O + [CH3]", "bond_dissociation_enthalpy_kcal_per_mol": 53.1}
{"bond": "C-H", "radicals_formed": "[CH]=CC=C(CC)C(=O)S(C)=O + [H]", "bond_dissociation_enthalpy_kcal_per_mol": 112.5}
{"bond": "C-H", "radicals_formed": "C=[C]C=C(CC)C(=O)S(C)=O + [H]", "bond_dissociation_enthalpy_kcal_per_mol": 95.6}
{"bond": "C-H", "radicals_formed": "C=C[C]=C(CC)C(=O)S(C)=O + [H]", "bond_dissociation_enthalpy_kcal_per_mol": 102.0}
{"bond": "C-H", "radicals_formed": "C=CC=C([CH]C)C(=O)S(C)=O + [H]", "bond_dissociation_enthalpy_kcal_per_mol": 84.4}
{"bond": "C-H", "radicals_formed": "[CH2]CC(=CC=C)C(=O)S(C)=O + [H]", "bond_dissociation_enthalpy_kcal_per_mol": 102.0}
{"bond": "C-H", "radicals_formed": "[CH2]S(=O)C(=O)C(=CC=C)CC + [H]", "bond_dissociation_enthalpy_kcal_per_mol": 100.1}

**C=CC=C(CC)C(=O)c1ccco1**

{"bond": "C-C", "radicals_formed": "[CH]=C + [CH]=C(CC)C(=O)c1ccco1", "bond_dissociation_enthalpy_kcal_per_mol": 115.5}
{"bond": "C-C", "radicals_formed": "C=CC=[C]C(=O)c1ccco1 + [CH2]C", "bond_dissociation_enthalpy_kcal_per_mol": 99.7}
{"bond": "C-C", "radicals_formed": "[CH2]C(=CC=C)C(=O)c1ccco1 + [CH3]", "bond_dissociation_enthalpy_kcal_per_mol": 73.3}
{"bond": "C-C", "radicals_formed": "C=CC=[C]CC + O=[C]c1ccco1", "bond_dissociation_enthalpy_kcal_per_mol": 94.5}
{"bond": "C-C", "radicals_formed": "C=CC=C([C]=O)CC + [c]1ccco1", "bond_dissociation_enthalpy_kcal_per_mol": 103.7}
{"bond": "C-H", "radicals_formed": "[CH]=CC=C(CC)C(=O)c1ccco1 + [H]", "bond_dissociation_enthalpy_kcal_per_mol": 112.5}
{"bond": "C-H", "radicals_formed": "C=[C]C=C(CC)C(=O)c1ccco1 + [H]", "bond_dissociation_enthalpy_kcal_per_mol": 96.1}
{"bond": "C-H", "radicals_formed": "C=C[C]=C(CC)C(=O)c1ccco1 + [H]", "bond_dissociation_enthalpy_kcal_per_mol": 101.0}
{"bond": "C-H", "radicals_formed": "C=CC=C([CH]C)C(=O)c1ccco1 + [H]", "bond_dissociation_enthalpy_kcal_per_mol": 85.9}
{"bond": "C-H", "radicals_formed": "[CH2]CC(=CC=C)C(=O)c1ccco1 + [H]", "bond_dissociation_enthalpy_kcal_per_mol": 102.2}
{"bond": "C-H", "radicals_formed": "C=CC=C(CC)C(=O)c1[c]cco1 + [H]", "bond_dissociation_enthalpy_kcal_per_mol": 121.1}
{"bond": "C-H", "radicals_formed": "C=CC=C(CC)C(=O)c1c[c]co1 + [H]", "bond_dissociation_enthalpy_kcal_per_mol": 120.2}
{"bond": "C-H", "radicals_formed": "C=CC=C(CC)C(=O)c1cc[c]o1 + [H]", "bond_dissociation_enthalpy_kcal_per_mol": 119.5}